Bond dissociation enthalpy by substituent (computed, gas phase, 298.15 K, ±0.5 kcal/mol)

{"substituent": "H", "molecule": "CSC(=O)CCC=O", "product": "CSC(=O)C[CH]C=O + [H]", "bond_dissociation_enthalpy_kcal_per_mol": 92.1}
{"substituent": "methylsulfonyl", "molecule": "CSC(=O)CCC(=O)S(C)(=O)=O", "product": "CSC(=O)C[CH]C(=O)S(C)(=O)=O + [H]", "bond_dissociation_enthalpy_kcal_per_mol": 93.2}
{"substituent": "nitro", "molecule": "CSC(=O)CCC(=O)[N+](=O)[O-]", "product": "CSC(=O)C[CH]C(=O)[N+](=O)[O-] + [H]", "bond_dissociation_enthalpy_kcal_per_mol": 93.2}
{"substituent": "ethyl", "molecule": "CCC(=O)CCC(=O)SC", "product": "CCC(=O)[CH]CC(=O)SC + [H]", "bond_dissociation_enthalpy_kcal_per_mol": 93.8}
{"substituent": "trifluoromethoxy", "molecule": "CSC(=O)CCC(=O)OC(F)(F)F", "product": "CSC(=O)C[CH]C(=O)OC(F)(F)F + [H]", "bond_dissociation_enthalpy_kcal_per_mol": 95.3}
{"substituent": "hydroxy", "molecule": "CSC(=O)CCC(=O)O", "product": "CSC(=O)C[CH]C(=O)O + [H]", "bond_dissociation_enthalpy_kcal_per_mol": 95.6}

{"substituent": "fluoro", "molecule": "O=C(CO)OCF", "product": "O=[C]OCF + [CH2]O", "bond_dissociation_enthalpy_kcal_per_mol": 90.6}
{"substituent": "ethyl", "molecule": "CCCOC(=O)CO", "product": "CCCO[C]=O + [CH2]O", "bond_dissociation_enthalpy_kcal_per_mol": 90.7}
{"substituent": "carbamoyl", "molecule": "NC(=O)COC(=O)CO", "product": "NC(=O)CO[C]=O + [CH2]O", "bond_dissociation_enthalpy_kcal_per_mol": 91.0}
{"substituent": "H", "molecule": "COC(=O)CO", "product": "CO[C]=O + [CH2]O", "bond_dissociation_enthalpy_kcal_per_mol": 91.1}
{"substituent": "chloro", "molecule": "O=C(CO)OCCl", "product": "O=[C]OCCl + [CH2]O", "bond_dissociation_enthalpy_kcal_per_mol": 91.2}
{"substituent": "methylsulfonyl", "molecule": "CS(=O)(=O)COC(=O)CO", "product": "CS(=O)(=O)CO[C]=O + [CH2]O", "bond_dissociation_enthalpy_kcal_per_mol": 91.3}
{"substituent": "acetamido", "molecule": "CC(=O)NCOC(=O)CO", "product": "CC(=O)NCO[C]=O + [CH2]O", "bond_dissociation_enthalpy_kcal_per_mol": 91.3}
{"substituent": "mercapto", "molecule": "O=C(CO)OCS", "product": "O=[C]OCS + [CH2]O", "bond_dissociation_enthalpy_kcal_per_mol": 91.4}

{"substituent": "dimethylamino", "molecule": "CN(C)c1cccnc1OS(=O)(=O)O", "product": "CN(C)c1[c]ccnc1OS(=O)(=O)O + [H]", "bond_dissociation_enthalpy_kcal_per_mol": 112.4}
{"substituent": "vinyl", "molecule": "C=Cc1cccnc1OS(=O)(=O)O", "product": "C=Cc1[c]ccnc1OS(=O)(=O)O + [H]", "bond_dissociation_enthalpy_kcal_per_mol": 112.8}
{"substituent": "benzyl", "molecule": "O=S(=O)(O)Oc1ncccc1Cc1ccccc1", "product": "O=S(=O)(O)Oc1ncc[c]c1Cc1ccccc1 + [H]", "bond_dissociation_enthalpy_kcal_per_mol": 113.3}
{"substituent": "H", "molecule": "O=S(=O)(O)Oc1ccccn1", "product": "O=S(=O)(O)Oc1c[c]ccn1 + [H]", "bond_dissociation_enthalpy_kcal_per_mol": 113.4}
{"substituent": "acetamido", "molecule": "CC(=O)Nc1cccnc1OS(=O)(=O)O", "product": "CC(=O)Nc1[c]ccnc1OS(=O)(=O)O + [H]", "bond_dissociation_enthalpy_kcal_per_mol": 113.8}
{"substituent": "carboxy", "molecule": "O=C(O)c1cccnc1OS(=O)(=O)O", "product": "O=C(O)c1[c]ccnc1OS(=O)(=O)O + [H]", "bond_dissociation_enthalpy_kcal_per_mol": 114.6}
{"substituent": "chloro", "molecule": "O=S(=O)(O)Oc1ncccc1Cl", "product": "O=S(=O)(O)Oc1ncc[c]c1Cl + [H]", "bond_dissociation_enthalpy_kcal_per_mol": 115.0}
{"substituent": "nitro", "molecule": "O=[N+]([O-])c1cccnc1OS(=O)(=O)O", "product": "O=[N+]([O-])c1[c]ccnc1OS(=O)(=O)O + [H]", "bond_dissociation_enthalpy_kcal_per_mol": 116.2}